Calculated bond strengths (gas phase, 298.15 K, some bonds left out, from a machine-learned potential, ±0.02 eV)

**N#CCCC(O)=Cc1cccs1**

bond	radicals formed	bond dissociation enthalpy (eV)
C-C	[CH2]C#N + [CH2]C(O)=Cc1cccs1	2.840
O-H	N#CCCC([O])=Cc1cccs1 + [H] (hydrogen atom)	3.107
C-H	N#CC[CH]C(O)=Cc1cccs1 + [H] (hydrogen atom)	3.739
C-H	N#C[CH]CC(O)=Cc1cccs1 + [H] (hydrogen atom)	4.066
C-H	N#CCCC(O)=[C]c1cccs1 + [H] (hydrogen atom)	4.460
C-C	[CH2]CC#N + O[C]=Cc1cccs1	4.518
C-O	N#CCC[C]=Cc1cccs1 + [OH] (hydroxyl radical)	4.798
C-H	N#CCCC(O)=Cc1[c]ccs1 + [H] (hydrogen atom)	4.901
C-H	N#CCCC(O)=Cc1c[c]cs1 + [H] (hydrogen atom)	5.008
C-H	N#CCCC(O)=Cc1cc[c]s1 + [H] (hydrogen atom)	5.096
C-C	[C]#N + [CH2]CC(O)=Cc1cccs1	5.264
C-C	[CH]=C(O)CCC#N + [c]1cccs1	5.408

**N#Cc1ccc(CC(O)=Cc2ccccc2)cc1**

bond	radicals formed	bond dissociation enthalpy (eV)
O-H	N#Cc1ccc(CC([O])=Cc2ccccc2)cc1 + [H] (hydrogen atom)	3.366
C-H	N#Cc1ccc([CH]C(O)=Cc2ccccc2)cc1 + [H] (hydrogen atom)	3.552
C-C	N#Cc1cc[c]cc1 + [CH2]C(O)=Cc1ccccc1	3.803
C-C	[CH2]c1ccc(C#N)cc1 + O[C]=Cc1ccccc1	3.910
C-H	N#Cc1ccc(CC(O)=[C]c2ccccc2)cc1 + [H] (hydrogen atom)	4.591
C-O	N#Cc1ccc(C[C]=Cc2ccccc2)cc1 + [OH] (hydroxyl radical)	4.744
C-H	N#Cc1ccc(CC(O)=Cc2c[c]ccc2)cc1 + [H] (hydrogen atom)	4.882
C-H	N#Cc1ccc(CC(O)=Cc2[c]cccc2)cc1 + [H] (hydrogen atom)	4.903
C-H	N#Cc1ccc(CC(O)=Cc2cc[c]cc2)cc1 + [H] (hydrogen atom)	4.905
C-H	N#Cc1c[c]c(CC(O)=Cc2ccccc2)cc1 + [H] (hydrogen atom)	4.923
C-H	N#Cc1[c]cc(CC(O)=Cc2ccccc2)cc1 + [H] (hydrogen atom)	4.962
C-C	[CH]=C(O)Cc1ccc(C#N)cc1 + [c]1ccccc1 (phenyl radical)	5.146
C-C	[C]#N + OC(=Cc1ccccc1)Cc1cc[c]cc1	5.814

**NC(=O)C=C(O)CB(O)O**

bond	radicals formed	bond dissociation enthalpy (eV)
C-H	NC(=O)C=C(O)[CH]B(O)O + [H] (hydrogen atom)	3.744
O-H	NC(=O)C=C([O])CB(O)O + [H] (hydrogen atom)	4.003
C-B	[CH2]C(O)=CC(N)=O + O[B]O	4.210
C-N	[NH2] (amino radical) + O=[C]C=C(O)CB(O)O	4.531
N-H	[NH]C(=O)C=C(O)CB(O)O + [H] (hydrogen atom)	4.882
C-C	N[C]=O + [CH]=C(O)CB(O)O	4.924
O-H	NC(=O)C=C(O)CB([O])O + [H] (hydrogen atom)	5.011
C-H	NC(=O)[C]=C(O)CB(O)O + [H] (hydrogen atom)	5.039
C-O	NC(=O)C=[C]CB(O)O + [OH] (hydroxyl radical)	5.067
B-O	NC(=O)C=C(O)C[B]O + [OH] (hydroxyl radical)	6.524

**NC(=O)CC(O)=CCF**

bond	radicals formed	bond dissociation enthalpy (eV)
C-C	N[C]=O + [CH2]C(O)=CCF	3.336
C-H	NC(=O)[CH]C(O)=CCF + [H] (hydrogen atom)	3.448
O-H	NC(=O)CC([O])=CCF + [H] (hydrogen atom)	3.686
C-H	NC(=O)CC(O)=C[CH]F + [H] (hydrogen atom)	3.692
C-F	[CH2]C=C(O)CC(N)=O + [F] (fluorine atom)	4.188
C-C	[CH2]C(N)=O + O[C]=CCF	4.402
C-N	[NH2] (amino radical) + O=[C]CC(O)=CCF	4.442
C-C	[CH]=C(O)CC(N)=O + [CH2]F	4.623
C-O	NC(=O)C[C]=CCF + [OH] (hydroxyl radical)	4.881
C-H	NC(=O)CC(O)=[C]CF + [H] (hydrogen atom)	4.925
N-H	[NH]C(=O)CC(O)=CCF + [H] (hydrogen atom)	4.976

**NC(=O)CC(O)=CCO**

bond	radicals formed	bond dissociation enthalpy (eV)
C-C	N[C]=O + [CH2]C(O)=CCO	3.288
C-H	NC(=O)CC(O)=C[CH]O + [H] (hydrogen atom)	3.381
C-O	[CH2]C=C(O)CC(N)=O + [OH] (hydroxyl radical)	3.433
C-H	NC(=O)[CH]C(O)=CCO + [H] (hydrogen atom)	3.436
O-H	NC(=O)CC([O])=CCO + [H] (hydrogen atom)	3.619
C-N	[NH2] (amino radical) + O=[C]CC(O)=CCO	4.381
C-C	[CH2]C(N)=O + O[C]=CCO	4.413
C-C	[CH]=C(O)CC(N)=O + [CH2]O	4.452
O-H	NC(=O)CC(O)=CC[O] + [H] (hydrogen atom)	4.507
C-O	NC(=O)C[C]=CCO + [OH] (hydroxyl radical)	4.794
C-H	NC(=O)CC(O)=[C]CO + [H] (hydrogen atom)	4.858
N-H	[NH]C(=O)CC(O)=CCO + [H] (hydrogen atom)	4.977

**NCC(O)=CCCO**

bond	radicals formed	bond dissociation enthalpy (eV)
C-C	[CH2]C=C(O)CN + [CH2]O	3.103
C-N	[NH2] (amino radical) + [CH2]C(O)=CCCO	3.175
O-H	NCC([O])=CCCO + [H] (hydrogen atom)	3.592
C-H	N[CH]C(O)=CCCO + [H] (hydrogen atom)	3.618
C-H	NCC(O)=C[CH]CO + [H] (hydrogen atom)	3.637
C-H	NCC(O)=CC[CH]O + [H] (hydrogen atom)	4.065
C-C	[CH2]N + O[C]=CCCO	4.135
C-O	[CH2]CC=C(O)CN + [OH] (hydroxyl radical)	4.148
N-H	[NH]CC(O)=CCCO + [H] (hydrogen atom)	4.340
C-C	[CH]=C(O)CN + [CH2]CO	4.568
O-H	NCC(O)=CCC[O] + [H] (hydrogen atom)	4.585
C-H	NCC(O)=[C]CCO + [H] (hydrogen atom)	4.819
C-O	NC[C]=CCCO + [OH] (hydroxyl radical)	4.867

**NCCC(O)=CC1CO1**

bond	radicals formed	bond dissociation enthalpy (eV)
C-C	[CH2]N + [CH2]C(O)=CC1CO1	3.069
C-H	NC[CH]C(O)=CC1CO1 + [H] (hydrogen atom)	3.731
O-H	NCCC([O])=CC1CO1 + [H] (hydrogen atom)	3.747
C-N	[NH2] (amino radical) + [CH2]CC(O)=CC1CO1	3.775
C-H	N[CH]CC(O)=CC1CO1 + [H] (hydrogen atom)	3.997
C-H	NCCC(O)=C[C]1CO1 + [H] (hydrogen atom)	4.107
N-H	[NH]CCC(O)=CC1CO1 + [H] (hydrogen atom)	4.363
C-H	NCCC(O)=CC1[CH]O1 + [H] (hydrogen atom)	4.449
C-C	[CH2]CN + O[C]=CC1CO1	4.568
C-C	[CH]=C(O)CCN + [CH]1CO1	4.859
C-H	NCCC(O)=[C]C1CO1 + [H] (hydrogen atom)	4.908
C-O	NCC[C]=CC1CO1 + [OH] (hydroxyl radical)	4.978

**O=C(O)C=C(O)CF**

bond	radicals formed	bond dissociation enthalpy (eV)
C-H	O=C(O)C=C(O)[CH]F + [H] (hydrogen atom)	3.878
O-H	[O]C(=CC(=O)O)CF + [H] (hydrogen atom)	4.204
C-F	[CH2]C(O)=CC(=O)O + [F] (fluorine atom)	4.296
C-C	O=C(O)C=[C]O + [CH2]F	4.496
C-O	O=[C]C=C(O)CF + [OH] (hydroxyl radical)	4.878
O-H	[O]C(=O)C=C(O)CF + [H] (hydrogen atom)	4.916
C-C	O=[C]O + [CH]=C(O)CF	5.052
C-H	O=C(O)[C]=C(O)CF + [H] (hydrogen atom)	5.167
C-O	O=C(O)C=[C]CF + [OH] (hydroxyl radical)	5.227